**Isomers, calculated (isolated molecules, 298.15 K)**

C9H16O3 (±0.9 kJ/mol):

isomer: ΔH relative to the lowest isomer listed (kJ/mol)
- C=CCC[C@H](O)[C@H](O)CC(C)=O: 4.2
- C=CCC[C@H](O)[C@@H](O)CC(C)=O: 0.0

C16H17N3O3 (±1.3 kJ/mol):

- O=C(Oc1ccc2nncnc2c1)[C@H]1CCC[C@@H]2CCO[C@H]21: 12.5
- O=C(Oc1ccc2nncnc2c1)[C@H]1CCC[C@H]2CCO[C@@H]21: 7.9
- O=C(Oc1ccc2nncnc2c1)[C@H]1CCC[C@@H]2CCO[C@@H]21: 6.9
- O=C(Oc1ccc2nncnc2c1)[C@H]1CCC[C@H]2CCO[C@H]21: 0.0

C9H12FNO2 (±2 kJ/mol):

- CO[C@](O)(CN)c1ccc(F)cc1: 45.2
- N[C@](O)(CCF)Oc1ccccc1: 25.7
- NCCC(O)(O)c1ccc(F)cc1: 0.0